Conformers (computed, isolated molecules, atoms numbered as in the SMILES, hydrogens last, machine-learned potential, ±0.4 kJ/mol):

**COC(=O)[C@H]1c2cn(/C=N\O)nc2NC[C@H]1O**

conformer	shape	energy above the lowest (kJ/mol)
1	C1-O2-C3-O4 2°; O2-C3-C5-C6 69°; C7-N8-C9-N10 0°; C9-N10-O11-H24 -180°; C15-C16-O17-H29 67°; hydrogen bond O17-H···O4 2.03 Å	0.0
2	C1-O2-C3-O4 -4°; O2-C3-C5-C6 -177°; C7-N8-C9-N10 -2°; C9-N10-O11-H24 179°; C15-C16-O17-H29 38°	1.8
3	C1-O2-C3-O4 2°; O2-C3-C5-C6 59°; C7-N8-C9-N10 0°; C9-N10-O11-H24 180°; C15-C16-O17-H29 -178°; hydrogen bond O17-H···O4 2.01 Å	6.0
4	C1-O2-C3-O4 -3°; O2-C3-C5-C6 -175°; C7-N8-C9-N10 180°; C9-N10-O11-H24 0°; C15-C16-O17-H29 37°; hydrogen bond O11-H···N12 1.79 Å	7.1

**COC(=O)[C@H]1c2cn(/C=N\O)nc2NC[C@@H]1O**

conformer	shape	energy above the lowest (kJ/mol)
1	C1-O2-C3-O4 0°; O2-C3-C5-C6 50°; C7-N8-C9-N10 0°; C9-N10-O11-H24 180°; C15-C16-O17-H29 173°; hydrogen bond O17-H···O4 2.17 Å	0.0
2	C1-O2-C3-O4 2°; O2-C3-C5-C6 72°; C7-N8-C9-N10 1°; C9-N10-O11-H24 -180°; C15-C16-O17-H29 -35°	0.9
3	C1-O2-C3-O4 0°; O2-C3-C5-C6 145°; C7-N8-C9-N10 -1°; C9-N10-O11-H24 -180°; C15-C16-O17-H29 -34°	6.1
4	C1-O2-C3-O4 -1°; O2-C3-C5-C6 -105°; C7-N8-C9-N10 1°; C9-N10-O11-H24 179°; C15-C16-O17-H29 -37°	7.8